Conformers (calculated, isolated molecules, atoms numbered as in the SMILES, hydrogens last, ±0.4 kJ/mol)

O=C(O)CC(=O)SCCl

| conformer | shape | energy above the lowest (kJ/mol) |
| --- | --- | --- |
| 1 | O1-C2-O3-H10 0°; O1-C2-C4-C5 5°; C2-C4-C5-O6 87°; C4-C5-S7-C8 179°; C5-S7-C8-Cl9 90° | 0.00 |
| 2 | O1-C2-O3-H10 -1°; O1-C2-C4-C5 135°; C2-C4-C5-O6 108°; C4-C5-S7-C8 174°; C5-S7-C8-Cl9 -88° | 1.60 |
| 3 | O1-C2-O3-H10 0°; O1-C2-C4-C5 3°; C2-C4-C5-O6 88°; C4-C5-S7-C8 177°; C5-S7-C8-Cl9 -88° | 1.98 |
| 4 | O1-C2-O3-H10 -175°; O1-C2-C4-C5 152°; C2-C4-C5-O6 38°; C4-C5-S7-C8 -178°; C5-S7-C8-Cl9 178°; hydrogen bond O3-H···O6 1.81 Å | 5.45 |
| 5 | O1-C2-O3-H10 0°; O1-C2-C4-C5 7°; C2-C4-C5-O6 84°; C4-C5-S7-C8 177°; C5-S7-C8-Cl9 177° | 5.77 |

O=C(O)CCC(=O)SCC1CC1

| conformer | shape | energy above the lowest (kJ/mol) |
| --- | --- | --- |
| 1 | O1-C2-O3-H13 -1°; O1-C2-C4-C5 12°; C2-C4-C5-C6 67°; C4-C5-C6-O7 13°; C5-C6-S8-C9 180° | 0.00 |
| 2 | O1-C2-O3-H13 0°; O1-C2-C4-C5 -11°; C2-C4-C5-C6 -69°; C4-C5-C6-O7 -15°; C5-C6-S8-C9 176° | 1.06 |
| 3 | O1-C2-O3-H13 1°; O1-C2-C4-C5 9°; C2-C4-C5-C6 -171°; C4-C5-C6-O7 40°; C5-C6-S8-C9 -176° | 4.05 |
| 4 | O1-C2-O3-H13 0°; O1-C2-C4-C5 3°; C2-C4-C5-C6 -178°; C4-C5-C6-O7 5°; C5-C6-S8-C9 -179° | 4.26 |
| 5 | O1-C2-O3-H13 1°; O1-C2-C4-C5 9°; C2-C4-C5-C6 -172°; C4-C5-C6-O7 35°; C5-C6-S8-C9 -176° | 6.76 |

O=C(O)CCC(=O)SCCl

| conformer | shape | energy above the lowest (kJ/mol) |
| --- | --- | --- |
| 1 | O1-C2-O3-H11 0°; O1-C2-C4-C5 -8°; C2-C4-C5-C6 -67°; C4-C5-C6-O7 -18°; C5-C6-S8-C9 175° | 0.00 |
| 2 | O1-C2-O3-H11 -1°; O1-C2-C4-C5 16°; C2-C4-C5-C6 68°; C4-C5-C6-O7 9°; C5-C6-S8-C9 180° | 2.69 |
| 3 | O1-C2-O3-H11 -1°; O1-C2-C4-C5 -7°; C2-C4-C5-C6 174°; C4-C5-C6-O7 -18°; C5-C6-S8-C9 174° | 4.20 |
| 4 | O1-C2-O3-H11 0°; O1-C2-C4-C5 6°; C2-C4-C5-C6 -173°; C4-C5-C6-O7 24°; C5-C6-S8-C9 -178° | 4.70 |
| 5 | O1-C2-O3-H11 0°; O1-C2-C4-C5 9°; C2-C4-C5-C6 66°; C4-C5-C6-O7 18°; C5-C6-S8-C9 -178° | 7.14 |

O=C(O)CCC(=O)SCc1ccco1

| conformer | shape | energy above the lowest (kJ/mol) |
| --- | --- | --- |
| 1 | O1-C2-O3-H15 0°; O1-C2-C4-C5 23°; C2-C4-C5-C6 69°; C4-C5-C6-O7 -6°; C5-C6-S8-C9 176° | 0.00 |
| 2 | O1-C2-O3-H15 0°; O1-C2-C4-C5 1°; C2-C4-C5-C6 -179°; C4-C5-C6-O7 6°; C5-C6-S8-C9 -176° | 2.12 |
| 3 | O1-C2-O3-H15 1°; O1-C2-C4-C5 -11°; C2-C4-C5-C6 -66°; C4-C5-C6-O7 -18°; C5-C6-S8-C9 178° | 4.03 |
| 4 | O1-C2-O3-H15 0°; O1-C2-C4-C5 1°; C2-C4-C5-C6 -176°; C4-C5-C6-O7 7°; C5-C6-S8-C9 -179° | 7.74 |
| 5 | O1-C2-O3-H15 0°; O1-C2-C4-C5 -119°; C2-C4-C5-C6 -178°; C4-C5-C6-O7 12°; C5-C6-S8-C9 -178° | 12.25 |

O=C(O)CCC(=O)SCc1cccs1

| conformer | shape | energy above the lowest (kJ/mol) |
| --- | --- | --- |
| 1 | O1-C2-O3-H15 0°; O1-C2-C4-C5 -14°; C2-C4-C5-C6 -67°; C4-C5-C6-O7 -12°; C5-C6-S8-C9 -179° | 0.00 |
| 2 | O1-C2-O3-H15 0°; O1-C2-C4-C5 8°; C2-C4-C5-C6 67°; C4-C5-C6-O7 21°; C5-C6-S8-C9 -177° | 3.37 |
| 3 | O1-C2-O3-H15 -1°; O1-C2-C4-C5 -10°; C2-C4-C5-C6 171°; C4-C5-C6-O7 -27°; C5-C6-S8-C9 176° | 6.87 |
| 4 | O1-C2-O3-H15 1°; O1-C2-C4-C5 7°; C2-C4-C5-C6 -171°; C4-C5-C6-O7 41°; C5-C6-S8-C9 -177° | 7.11 |
| 5 | O1-C2-O3-H15 2°; O1-C2-C4-C5 -155°; C2-C4-C5-C6 61°; C4-C5-C6-O7 5°; C5-C6-S8-C9 -179° | 9.80 |

O=C(O)CCSC(=O)CC(=O)O

| conformer | shape | energy above the lowest (kJ/mol) |
| --- | --- | --- |
| 1 | O1-C2-O3-H13 0°; O1-C2-C4-C5 12°; C2-C4-C5-S6 69°; C4-C5-S6-C7 79°; C5-S6-C7-O8 5° | 0.00 |
| 2 | O1-C2-O3-H13 1°; O1-C2-C4-C5 15°; C2-C4-C5-S6 68°; C4-C5-S6-C7 79°; C5-S6-C7-O8 0° | 1.77 |
| 3 | O1-C2-O3-H13 1°; O1-C2-C4-C5 15°; C2-C4-C5-S6 68°; C4-C5-S6-C7 80°; C5-S6-C7-O8 -3° | 1.95 |
| 4 | O1-C2-O3-H13 -1°; O1-C2-C4-C5 137°; C2-C4-C5-S6 -58°; C4-C5-S6-C7 -76°; C5-S6-C7-O8 -4° | 6.71 |
| 5 | O1-C2-O3-H13 0°; O1-C2-C4-C5 -146°; C2-C4-C5-S6 -179°; C4-C5-S6-C7 -77°; C5-S6-C7-O8 -6° | 8.67 |